Reaction thermochemistry (computed, gas phase, 298.15 K, ±3 kJ/mol)

reaction: reaction enthalpy (kJ/mol)
CCC1COC(C(C)C)C1 + chlorine (ClCl) → CC(C)C1CC(CCCl)CO1 + hydrogen chloride (Cl): -120.5
CCC1COC(C(N)=O)C1 + chlorine (ClCl) → NC(=O)C1CC(CCCl)CO1 + hydrogen chloride (Cl): -120.4
CCC1COC(C)C1 + methane (C) → ethane (CC) + CC1COC(C)C1: 10.9